Reaction thermochemistry, computed (gas phase, 298.15 K, from a machine-learned potential, ±3 kJ/mol)

reaction,type,heat of reaction (kJ/mol),Gibbs energy of reaction (kJ/mol)
c1ccc(Cc2nccs2)cc1 + ClCl ⇌ Clc1cnc(Cc2ccccc2)s1 + Cl,chlorination of the aromatic ring,-102,-100